A distorted molecule: calculated forces (kJ/mol/nm, ±9) and positions (nm); atoms in the order of the SMILES, hydrogens last

**O[C@@H](F)COC(F)(F)F**

Energy above the relaxed shape: 12.5 kJ/mol

13
forces, positions
O -95 -130 841 0.1511 0.0043 0.1707
C -817 -594 -1403 0.1648 0.0271 0.0393
F -74 307 237 0.2263 -0.0817 -0.0241
C 618 909 779 0.0315 0.0509 -0.0344
O -1501 -525 -149 -0.0524 -0.0559 0.0039
C 1121 774 1632 -0.1816 -0.0522 -0.0463
F 112 -176 -218 -0.2448 0.0591 -0.0046
F -253 -141 -1014 -0.1805 -0.0517 -0.1762
F 319 -111 -167 -0.2494 -0.1549 0.0000
H -18 -58 -36 0.0780 -0.0566 0.1847
H 603 529 -90 0.2274 0.1121 0.0256
H -32 -86 -138 0.0486 0.0538 -0.1414
H 19 -700 -276 -0.0071 0.1492 0.0013